## Calculated reaction thermochemistry (isolated molecules, 298.15 K, ±1 kcal/mol)

| reaction | ΔH (kcal/mol) | Gibbs energy of reaction (kcal/mol) | log10 K |
| --- | --- | --- | --- |
| COC(=O)c1ccc2ccc(CO)nc2c1 + O[N+](=O)[O-] = COC(=O)c1cc2nc(CO)ccc2cc1[N+](=O)[O-] + O | -22.8 | -21.4 | 15.7 |
| COC(=O)c1ccc2ccc(CO)nc2c1 + O[N+](=O)[O-] = COC(=O)c1ccc2c([N+](=O)[O-])cc(CO)nc2c1 + O | -23.9 | -22.6 | 16.6 |